Conformers, computed (gas phase, atoms numbered as in the SMILES, hydrogens last, ±0.4 kJ/mol)

**FC(F)C1([C@@H](S)CCc2ccccc2)CCOCC1**

| conformer | shape | ΔE (kJ/mol) |
| --- | --- | --- |
| 1 | F1-C2-C4-C5 -69°; C2-C4-C5-S6 -60°; C4-C5-S6-H22 -72°; C4-C5-C7-C8 158°; C5-C7-C8-C9 -57°; C2 on C4 axial; C5 on C4 equatorial | 0.00 |
| 2 | F1-C2-C4-C5 171°; C2-C4-C5-S6 50°; C4-C5-S6-H22 -82°; C4-C5-C7-C8 154°; C5-C7-C8-C9 175°; C2 on C4 axial; C5 on C4 equatorial | 6.54 |
| 3 | F1-C2-C4-C5 60°; C2-C4-C5-S6 -74°; C4-C5-S6-H22 -137°; C4-C5-C7-C8 164°; C5-C7-C8-C9 -57°; C2 on C4 axial; C5 on C4 equatorial | 8.99 |
| 4 | F1-C2-C4-C5 88°; C2-C4-C5-S6 174°; C4-C5-S6-H22 -84°; C4-C5-C7-C8 158°; C5-C7-C8-C9 -60°; C2 on C4 axial; C5 on C4 equatorial | 11.47 |
| 5 | F1-C2-C4-C5 57°; C2-C4-C5-S6 54°; C4-C5-S6-H22 -171°; C4-C5-C7-C8 134°; C5-C7-C8-C9 61°; C2 on C4 axial; C5 on C4 equatorial | 12.37 |

**FC(F)C1(CC2[C@@H]3CCC[C@H]3C[C@@H]3CCC[C@@H]23)CCCC1**

| conformer | shape | ΔE (kJ/mol) |
| --- | --- | --- |
| 1 | F1-C2-C4-C5 178°; C2-C4-C5-C6 -68°; C4-C5-C6-C7 120° | 0.00 |
| 2 | F1-C2-C4-C5 -179°; C2-C4-C5-C6 179°; C4-C5-C6-C7 -109° | 1.93 |
| 3 | F1-C2-C4-C5 178°; C2-C4-C5-C6 65°; C4-C5-C6-C7 -106° | 3.13 |
| 4 | F1-C2-C4-C5 65°; C2-C4-C5-C6 63°; C4-C5-C6-C7 126° | 3.42 |
| 5 | F1-C2-C4-C5 174°; C2-C4-C5-C6 172°; C4-C5-C6-C7 134° | 5.08 |

**FC(F)C1(C[C@@H]2[C@@H]3CCC[C@@H]3C[C@@H]3CCC[C@@H]32)CCCC1**

| conformer | shape | ΔE (kJ/mol) |
| --- | --- | --- |
| 1 | F1-C2-C4-C5 -176°; C2-C4-C5-C6 -53°; C4-C5-C6-C7 -72°; C5 on C6 equatorial; C8 on C7 axial; C10 on C11 equatorial; C14 on C13 equatorial; C16 on C17 axial | 0.00 |
| 2 | F1-C2-C4-C5 58°; C2-C4-C5-C6 167°; C4-C5-C6-C7 -151°; C5 on C6 equatorial; C8 on C7 axial; C10 on C11 equatorial; C14 on C13 equatorial; C16 on C17 axial | 0.20 |
| 3 | F1-C2-C4-C5 57°; C2-C4-C5-C6 176°; C4-C5-C6-C7 -81°; C5 on C6 equatorial; C8 on C7 axial; C10 on C11 equatorial; C14 on C13 equatorial; C16 on C17 axial | 0.95 |
| 4 | F1-C2-C4-C5 81°; C2-C4-C5-C6 -49°; C4-C5-C6-C7 -67°; C5 on C6 equatorial; C8 on C7 axial; C10 on C11 equatorial; C14 on C13 equatorial; C16 on C17 axial | 4.98 |
| 5 | F1-C2-C4-C5 -53°; C2-C4-C5-C6 -158°; C4-C5-C6-C7 -68°; C5 on C6 equatorial; C8 on C7 axial; C10 on C11 equatorial; C14 on C13 equatorial; C16 on C17 axial | 6.93 |

**FC(F)[C@@]1(C[C@@H]2CCOCS2)CCc2[nH]ncc21**

| conformer | shape | ΔE (kJ/mol) |
| --- | --- | --- |
| 1 | F1-C2-C4-C5 177°; C2-C4-C5-C6 44°; C4-C5-C6-C7 -179°; C5 on C6 equatorial | 0.00 |
| 2 | F1-C2-C4-C5 49°; C2-C4-C5-C6 55°; C4-C5-C6-C7 -173°; C5 on C6 equatorial | 4.48 |
| 3 | F1-C2-C4-C5 -55°; C2-C4-C5-C6 -167°; C4-C5-C6-C7 -132°; C5 on C6 equatorial | 4.59 |
| 4 | F1-C2-C4-C5 63°; C2-C4-C5-C6 -167°; C4-C5-C6-C7 -136°; C5 on C6 equatorial | 7.09 |
| 5 | F1-C2-C4-C5 53°; C2-C4-C5-C6 66°; C4-C5-C6-C7 -105°; C5 on C6 equatorial | 7.51 |

**FC(F)C1(CNc2cccc3onnc23)CCCCC1**

| conformer | shape | ΔE (kJ/mol) |
| --- | --- | --- |
| 1 | F1-C2-C4-C5 58°; C2-C4-C5-N6 75°; C4-C5-N6-C7 111°; C5-N6-C7-C8 18°; C2 on C4 equatorial; C5 on C4 axial | 0.00 |
| 2 | F1-C2-C4-C5 -64°; C2-C4-C5-N6 75°; C4-C5-N6-C7 168°; C5-N6-C7-C8 -13°; C2 on C4 equatorial; C5 on C4 axial | 0.66 |
| 3 | F1-C2-C4-C5 -59°; C2-C4-C5-N6 -179°; C4-C5-N6-C7 106°; C5-N6-C7-C8 -12°; C2 on C4 axial; C5 on C4 equatorial | 0.88 |
| 4 | F1-C2-C4-C5 -179°; C2-C4-C5-N6 76°; C4-C5-N6-C7 91°; C5-N6-C7-C8 -164°; C2 on C4 axial; C5 on C4 equatorial | 9.30 |
| 5 | F1-C2-C4-C5 179°; C2-C4-C5-N6 63°; C4-C5-N6-C7 -178°; C5-N6-C7-C8 -160°; C2 on C4 equatorial; C5 on C4 axial | 10.56 |

**FC(F)C1(CNc2cncnc2)CCCCCC1**

| conformer | shape | ΔE (kJ/mol) |
| --- | --- | --- |
| 1 | F1-C2-C4-C5 -71°; C2-C4-C5-N6 62°; C4-C5-N6-C7 177°; C5-N6-C7-C8 -13° | 0.00 |
| 2 | F1-C2-C4-C5 -48°; C2-C4-C5-N6 -62°; C4-C5-N6-C7 -86°; C5-N6-C7-C8 155° | 1.45 |
| 3 | F1-C2-C4-C5 -178°; C2-C4-C5-N6 77°; C4-C5-N6-C7 178°; C5-N6-C7-C8 166° | 2.32 |
| 4 | F1-C2-C4-C5 -174°; C2-C4-C5-N6 -56°; C4-C5-N6-C7 128°; C5-N6-C7-C8 151° | 3.82 |